**Conformers of O=C(OCC1CC1)OC[N+](=O)[O-] (calculated, isolated molecules, atoms numbered as in the SMILES, hydrogens last, ±0.4 kJ/mol)**

{"conformer": "1", "shape": "O1-C2-O3-C4 -7°; C2-O3-C4-C5 -92°; O3-C4-C5-C6 153°; O1-C2-O8-C9 6°; C2-O8-C9-N10 77°", "energy_above_the_lowest_kj_per_mol": 0.00}
{"conformer": "2", "shape": "O1-C2-O3-C4 -3°; C2-O3-C4-C5 -77°; O3-C4-C5-C6 -76°; O1-C2-O8-C9 7°; C2-O8-C9-N10 78°", "energy_above_the_lowest_kj_per_mol": 0.54}
{"conformer": "3", "shape": "O1-C2-O3-C4 -2°; C2-O3-C4-C5 -93°; O3-C4-C5-C6 155°; O1-C2-O8-C9 -6°; C2-O8-C9-N10 -79°", "energy_above_the_lowest_kj_per_mol": 0.90}
{"conformer": "4", "shape": "O1-C2-O3-C4 0°; C2-O3-C4-C5 -77°; O3-C4-C5-C6 -76°; O1-C2-O8-C9 -6°; C2-O8-C9-N10 -78°", "energy_above_the_lowest_kj_per_mol": 1.23}